## Calculated heats of reaction (isolated molecules, 298.15 K, machine-learned potential, ±0.7 kcal/mol)

reaction: type; reaction enthalpy (kcal/mol)
- COC(=O)C(O)C(=O)OCSC + hydrogen peroxide, OO -> COC(=O)C(O)C(=O)OCS(C)=O + water, O: oxidation of the sulfur atom with hydrogen peroxide; -50.8
- COC(=O)C(O)C(=O)OCSC + water, O -> COC(=O)C(O)C(=O)O + CSCO: hydrolysis of the C(=O)-O bond; 2.2
- NC=CC=CO + ethylene, C=C -> NC1C=CC(O)CC1: Diels-Alder reaction with ethylene; -30.3
- NC=CC=CO + 1,3-butadiene, C=CC=C -> NC=CC1CC=CCC1O: Diels-Alder reaction with 1,3-butadiene; -32.8
- CNC(=O)c1cccc(C)c1 + chlorine, ClCl -> CNC(=O)c1cc(C)cc(Cl)c1 + hydrogen chloride, Cl: chlorination of the aromatic ring; -29.4
- CNC(=O)c1cccc(C)c1 + methane, C -> CNC=O + Cc1cccc(C)c1: exchange of groups with methane; 8.5
- Clc1ccc(C(Cl)Cl)cc1 + chlorine, ClCl -> Clc1ccc(C(Cl)Cl)c(Cl)c1 + hydrogen chloride, Cl: chlorination of the aromatic ring; -27.5
- Clc1ccc(C(Cl)Cl)cc1 + nitric acid, O[N+](=O)[O-] -> O=[N+]([O-])c1cc(C(Cl)Cl)ccc1Cl + water, O: nitration of the aromatic ring with nitric acid; -22.2
- C1=CC2C(=C1)C=CC2Cc1ccccc1 + methane, C -> CC1C=CC2=CC=CC21 + toluene, Cc1ccccc1: exchange of groups with methane; 3.9
- C1=CC2C(=C1)C=CC2Cc1ccccc1 + hydrogen, [H][H] -> C1=CC(Cc2ccccc2)C2CCC=C12: hydrogenation of the C=C bond; -27.4
- C=CC(CC(C=C)C1CC1)c1ccccc1 + 1,3-butadiene, C=CC=C -> C=CC(CC(C1CC=CCC1)C1CC1)c1ccccc1: Diels-Alder reaction with 1,3-butadiene; -37.0
- C=CC(CC(C=C)C1CC1)c1ccccc1 + water, O -> C=CC(CC(C(C)O)C1CC1)c1ccccc1: addition of water to the C=C bond; -10.9
- C=CC(c1ccc(C#N)cc1)S(C)=O + methane, C -> propene, C=CC + CS(=O)Cc1ccc(C#N)cc1: exchange of groups with methane; 3.1
- C=CC(c1ccc(C#N)cc1)S(C)=O + hydrogen chloride, Cl -> CC(Cl)C(c1ccc(C#N)cc1)S(C)=O: addition of hydrogen chloride to the C=C bond; -16.9
- COP(=O)(OC)OC=CCC1CC1 + water, O -> COP(=O)(OC)OCC(O)CC1CC1: addition of water to the C=C bond; -11.2
- COP(=O)(OC)OC=CCC1CC1 + hydrogen, [H][H] -> CCCCC=COP(=O)(OC)OC: opening of the three-membered ring with hydrogen; -36.3
- C=CN1CCN(C=C)CC1 + bromine, BrBr -> C=CN1CCN(C(Br)CBr)CC1: addition of bromine to the C=C bond; -25.2
- C=CN1CCN(C=C)CC1 + chlorine, ClCl -> C=CN1CCN(C=C)C(Cl)C1 + hydrogen chloride, Cl: chlorination of a saturated carbon; -33.3
- Cc1cccc(OCCc2ccccc2)c1 + methane, C -> CCOc1cccc(C)c1 + toluene, Cc1ccccc1: exchange of groups with methane; 2.7
- Cc1cccc(OCCc2ccccc2)c1 + chlorine, ClCl -> ClCc1cccc(OCCc2ccccc2)c1 + hydrogen chloride, Cl: chlorination of a saturated carbon; -27.1
- CCCCCCCC(C)C + chlorine, ClCl -> CCCCCCC(Cl)C(C)C + hydrogen chloride, Cl: chlorination of a saturated carbon; -31.1
- CCCCCCCC(C)C + methane, C -> CCC(C)C + hexane, CCCCCC: exchange of groups with methane; 2.8